## Calculated bonds broken and formed (gas phase, 298.15 K, bond dissociation enthalpies in kJ/mol, ±2 kJ/mol)

CCC(O)CC(C)C + BrBr -> CC(C)CBr + CCC(O)Br
Broken: C-C in CCC(O)CC(C)C 362, Br-Br in BrBr 192
Formed: C-Br in CC(C)CBr 300, C-Br in CCC(O)Br 295
ΔH = 554 - 595 = -41 kJ/mol